## Computed conformers (gas phase, atoms numbered as in the SMILES, hydrogens last, ±0.4 kJ/mol)

### C=C/C=C(/C(=O)[S@@](C)=O)P(C)C

| conformer | shape | energy above the lowest (kJ/mol) |
| --- | --- | --- |
| 1 | C1-C2-C3-C4 180°; C3-C4-C5-O6 -163°; C4-C5-S7-C8 -119°; C3-C4-P10-C11 -137° | 0.00 |
| 2 | C1-C2-C3-C4 180°; C3-C4-C5-O6 156°; C4-C5-S7-C8 -114°; C3-C4-P10-C11 139° | 0.13 |
| 3 | C1-C2-C3-C4 179°; C3-C4-C5-O6 161°; C4-C5-S7-C8 -113°; C3-C4-P10-C11 -119° | 0.21 |
| 4 | C1-C2-C3-C4 -175°; C3-C4-C5-O6 141°; C4-C5-S7-C8 -114°; C3-C4-P10-C11 170° | 8.70 |

### C=C/C=C(\C(=O)S)C(F)F

| conformer | shape | energy above the lowest (kJ/mol) |
| --- | --- | --- |
| 1 | C1-C2-C3-C4 -180°; C3-C4-C5-O6 -22°; C4-C5-S7-H15 -179°; C3-C4-C8-F9 112° | 0.00 |
| 2 | C1-C2-C3-C4 -179°; C3-C4-C5-O6 134°; C4-C5-S7-H15 -179°; C3-C4-C8-F9 119° | 0.07 |
| 3 | C1-C2-C3-C4 -179°; C3-C4-C5-O6 -125°; C4-C5-S7-H15 2°; C3-C4-C8-F9 -119° | 2.99 |
| 4 | C1-C2-C3-C4 179°; C3-C4-C5-O6 37°; C4-C5-S7-H15 1°; C3-C4-C8-F9 105° | 3.24 |
| 5 | C1-C2-C3-C4 178°; C3-C4-C5-O6 162°; C4-C5-S7-H15 -179°; C3-C4-C8-F9 30° | 3.87 |

16
C=C/C=C(\C(=O)S)C(F)F conformer 1, 0.00 kJ/mol
C -0.023 -2.066 -2.258
C 0.185 -0.919 -1.597
C -0.177 -0.809 -0.198
C -0.046 0.259 0.614
C 0.528 1.550 0.154
O 1.260 1.670 -0.797
S 0.012 2.976 1.110
C -0.501 0.175 2.045
F 0.579 0.219 2.872
F -1.137 -0.996 2.290
H -0.453 -2.927 -1.762
H 0.235 -2.169 -3.301
H 0.631 -0.068 -2.088
H -0.632 -1.692 0.235
H 0.711 3.816 0.340
H -1.173 0.981 2.340

16
C=C/C=C(\C(=O)S)C(F)F conformer 2, 0.07 kJ/mol
C -1.557 -2.514 -0.243
C -0.745 -1.556 0.225
C -0.448 -0.375 -0.565
C 0.348 0.658 -0.243
C 1.120 0.837 1.020
O 2.277 1.183 1.005
S 0.203 0.614 2.526
C 0.636 1.757 -1.229
F 0.193 2.941 -0.723
F -0.018 1.555 -2.397
H -2.021 -2.426 -1.216
H -1.769 -3.401 0.334
H -0.290 -1.667 1.198
H -0.890 -0.353 -1.554
H 1.263 0.886 3.297
H 1.699 1.861 -1.437

16
C=C/C=C(\C(=O)S)C(F)F conformer 3, 2.99 kJ/mol
C -1.280 -2.577 0.053
C -0.323 -1.641 0.055
C -0.643 -0.229 0.171
C 0.222 0.797 0.162
C 1.709 0.690 0.058
O 2.431 1.191 0.885
S 2.420 -0.122 -1.351
C -0.227 2.211 0.397
F 0.067 2.963 -0.700
F -1.566 2.277 0.578
H -2.325 -2.306 0.127
H -1.040 -3.626 -0.019
H 0.716 -1.934 -0.014
H -1.689 0.012 0.319
H 1.263 -0.375 -1.974
H 0.266 2.667 1.253

16
C=C/C=C(\C(=O)S)C(F)F conformer 4, 3.24 kJ/mol
C -2.876 -0.790 0.645
C -1.846 -0.020 0.272
C -0.483 -0.508 0.364
C 0.649 0.138 0.022
C 0.623 1.555 -0.457
O -0.139 2.372 0.004
S 1.702 2.062 -1.768
C 1.939 -0.602 0.175
F 2.441 -1.014 -1.030
F 2.890 0.186 0.733
H -2.718 -1.788 1.032
H -3.893 -0.437 0.577
H -2.009 0.982 -0.096
H -0.380 -1.527 0.726
H 2.282 0.880 -1.993
H 1.819 -1.489 0.794

### C=C/C=C(/C(=O)S)N(C)C

| conformer | shape | energy above the lowest (kJ/mol) |
| --- | --- | --- |
| 1 | C1-C2-C3-C4 178°; C3-C4-C5-O6 -22°; C4-C5-S7-H15 -179°; C3-C4-N8-C9 -31° | 0.00 |
| 2 | C1-C2-C3-C4 174°; C3-C4-C5-O6 149°; C4-C5-S7-H15 174°; C3-C4-N8-C9 -80° | 1.17 |
| 3 | C1-C2-C3-C4 180°; C3-C4-C5-O6 0°; C4-C5-S7-H15 180°; C3-C4-N8-C9 69° | 1.67 |
| 4 | C1-C2-C3-C4 172°; C3-C4-C5-O6 140°; C4-C5-S7-H15 -9°; C3-C4-N8-C9 -76° | 7.97 |
| 5 | C1-C2-C3-C4 -180°; C3-C4-C5-O6 0°; C4-C5-S7-H15 0°; C3-C4-N8-C9 68° | 8.67 |

### C=C/C=C(\C(=O)S)N(C)C

| conformer | shape | energy above the lowest (kJ/mol) |
| --- | --- | --- |
| 1 | C1-C2-C3-C4 180°; C3-C4-C5-O6 37°; C4-C5-S7-H15 176°; C3-C4-N8-C9 11° | 0.00 |
| 2 | C1-C2-C3-C4 179°; C3-C4-C5-O6 45°; C4-C5-S7-H15 -5°; C3-C4-N8-C9 -128° | 2.26 |

### C=C/C=C(\C(=O)S)c1ccc(C(F)(F)F)cc1

| conformer | shape | energy above the lowest (kJ/mol) |
| --- | --- | --- |
| 1 | C1-C2-C3-C4 -179°; C3-C4-C5-O6 28°; C4-C5-S7-H22 175°; C3-C4-C8-C9 48°; C10-C11-C12-F13 116° | 0.00 |
| 2 | C1-C2-C3-C4 -180°; C3-C4-C5-O6 42°; C4-C5-S7-H22 -2°; C3-C4-C8-C9 -138°; C10-C11-C12-F13 -20° | 3.28 |
| 3 | C1-C2-C3-C4 -179°; C3-C4-C5-O6 -117°; C4-C5-S7-H22 178°; C3-C4-C8-C9 28°; C10-C11-C12-F13 167° | 6.25 |
| 4 | C1-C2-C3-C4 177°; C3-C4-C5-O6 114°; C4-C5-S7-H22 3°; C3-C4-C8-C9 153°; C10-C11-C12-F13 8° | 8.52 |

### C=C/C=C(\C(=O)S)c1ccc(C)cc1

| conformer | shape | energy above the lowest (kJ/mol) |
| --- | --- | --- |
| 1 | C1-C2-C3-C4 -180°; C3-C4-C5-O6 29°; C4-C5-S7-H19 174°; C3-C4-C8-C9 -131° | 0.00 |
| 2 | C1-C2-C3-C4 -180°; C3-C4-C5-O6 -42°; C4-C5-S7-H19 3°; C3-C4-C8-C9 138° | 2.30 |
| 3 | C1-C2-C3-C4 180°; C3-C4-C5-O6 79°; C4-C5-S7-H19 -178°; C3-C4-C8-C9 -150° | 4.99 |
| 4 | C1-C2-C3-C4 178°; C3-C4-C5-O6 112°; C4-C5-S7-H19 2°; C3-C4-C8-C9 -26° | 8.69 |